**Enthalpies of homolysis of CC(F)CS(C)(=O)=O, computed (gas phase, 298.15 K, machine-learned potential, ±1.9 kJ/mol)**

bond	radicals formed	enthalpy of homolysis (kJ/mol)
C-S	[CH2]C(C)F + C[S](=O)=O	304.4
C-S	CC(F)C[S](=O)=O + [CH3]	305.4
C-C	[CH3] + CS(=O)(=O)C[CH]F	384.8
C-C	C[CH]F + [CH2]S(C)(=O)=O	392.7
C-H	C[C](F)CS(C)(=O)=O + [H]	405.0
C-H	CC(F)[CH]S(C)(=O)=O + [H]	430.9
C-H	[CH2]C(F)CS(C)(=O)=O + [H]	433.0
C-H	[CH2]S(=O)(=O)CC(C)F + [H]	437.6
C-F	C[CH]CS(C)(=O)=O + [F]	471.2